Bonds broken and formed (calculated, isolated molecules, 298.15 K, bond dissociation enthalpies in kcal/mol, ±0.5 kcal/mol)

CC(C)(C)CC(F)(F)F + hydrogen fluoride, F -> FCC(F)(F)F + isobutane, CC(C)C; broken C-C in CC(C)(C)CC(F)(F)F 88.2, F-H in hydrogen fluoride, F 136.3; formed C-F in FCC(F)(F)F 110.3, C-H in isobutane, CC(C)C 96.8; ΔH 224.5 - 207.1 = 17.4 kcal/mol

CC(C)(C)CC1CC1 + water, O -> methanol, CO + CC(C)CC1CC1; broken C-C in CC(C)(C)CC1CC1 87.2, O-H in water, O 118.6; formed C-O in methanol, CO 91.8, C-H in CC(C)CC1CC1 97.0; ΔH 205.8 - 188.8 = 17.0 kcal/mol

CC(C)(C)F + chloromethane, CCl -> CCC(C)(C)F + hydrogen chloride, Cl; broken C-H in CC(C)(C)F 103.5, C-Cl in chloromethane, CCl 83.6; formed C-C in CCC(C)(C)F 90.8, H-Cl in hydrogen chloride, Cl 103.0; ΔH 187.1 - 193.8 = -6.7 kcal/mol

CC(C)(C)N + hydrogen chloride, Cl -> CC(C)(C)Cl + ammonia, N; broken C-N in CC(C)(C)N 85.8, Cl-H in hydrogen chloride, Cl 103.0; formed C-Cl in CC(C)(C)Cl 85.4, N-H in ammonia, N 107.2; ΔH 188.8 - 192.6 = -3.8 kcal/mol

CC(C)(C)S + hydrogen fluoride, F -> fluoromethane, CF + CC(C)S; broken C-C in CC(C)(C)S 83.6, F-H in hydrogen fluoride, F 136.3; formed C-F in fluoromethane, CF 110.3, C-H in CC(C)S 92.8; ΔH 219.9 - 203.1 = 16.8 kcal/mol

CC(C)(C=O)CBr + chlorine, ClCl -> chloromethane, CCl + CC(Cl)(C=O)CBr; broken C-C in CC(C)(C=O)CBr 76.7, Cl-Cl in chlorine, ClCl 57.8; formed C-Cl in chloromethane, CCl 83.6, C-Cl in CC(Cl)(C=O)CBr 70.7; ΔH 134.5 - 154.3 = -19.8 kcal/mol